**Calculated conformers (gas phase, atoms numbered as in the SMILES, hydrogens last, ±0.1 kcal/mol)**

**C1CC[C@@H]2N[C@@H]3CCC[C@H]3[C@@H]2C1**

conformer,shape,energy above the lowest (kcal/mol)
1,N5 on C4 equatorial; C10 on C11 axial,0.00
2,differs in other angles,1.18
3,differs in other angles,2.02
4,differs in other angles,2.79

**C1CC[C@@H]2N[C@@H]3CCC[C@H]3[C@H]2C1**

conformer,shape,energy above the lowest (kcal/mol)
1,N5 on C4 equatorial; C10 on C11 equatorial,0.00
2,N5 on C4 equatorial; C10 on C11 equatorial,1.30
3,differs in other angles,3.81
4,differs in other angles,4.88

**C1CC[C@@H]2N[C@@H]3CCCC[C@@H]3[C@H]2C1**

conformer,shape,energy above the lowest (kcal/mol)
1,N5 on C4 equatorial; C11 on C12 equatorial; N5 on C6 equatorial; C12 on C11 axial,0.00
2,differs in other angles,2.05
3,differs in other angles,3.45
4,differs in other angles,5.51
5,differs in other angles,7.25